## Conformers (calculated, isolated molecules, atoms numbered as in the SMILES, hydrogens last, from a machine-learned potential, ±0.4 kJ/mol)

### C[C@H]1[C@H](C=O)CC[C@@H]1/C(Cl)=N/O

| conformer | shape | relative energy (kJ/mol) |
| --- | --- | --- |
| 1 | C2-C3-C4-O5 -125°; C7-C8-C9-Cl10 -57°; C9-N11-O12-H24 179° | 0.0 |
| 2 | C2-C3-C4-O5 4°; C7-C8-C9-Cl10 -58°; C9-N11-O12-H24 -180° | 0.1 |
| 3 | C2-C3-C4-O5 -123°; C7-C8-C9-Cl10 -58°; C9-N11-O12-H24 179° | 0.3 |
| 4 | C2-C3-C4-O5 3°; C7-C8-C9-Cl10 -58°; C9-N11-O12-H24 0° | 5.4 |
| 5 | C2-C3-C4-O5 -121°; C7-C8-C9-Cl10 -57°; C9-N11-O12-H24 0° | 6.1 |

### C[C@H]1[C@@H](C=O)CC[C@H]1/C(Cl)=N/O

| conformer | shape | relative energy (kJ/mol) |
| --- | --- | --- |
| 1 | C2-C3-C4-O5 118°; C7-C8-C9-Cl10 -177°; C9-N11-O12-H24 180° | 0.0 |
| 2 | C2-C3-C4-O5 -107°; C7-C8-C9-Cl10 -177°; C9-N11-O12-H24 179° | 2.9 |
| 3 | C2-C3-C4-O5 -20°; C7-C8-C9-Cl10 -176°; C9-N11-O12-H24 180° | 5.1 |
| 4 | C2-C3-C4-O5 128°; C7-C8-C9-Cl10 52°; C9-N11-O12-H24 -179° | 7.6 |
| 5 | C2-C3-C4-O5 -107°; C7-C8-C9-Cl10 -177°; C9-N11-O12-H24 0° | 8.4 |